Calculated geometry (gas phase, Å, at the energy minimum):

25
C10H14O
H 0.031 2.709 1.701
H 2.224 1.274 -0.092
H -1.476 0.936 -1.769
H -0.614 -2.303 0.050
H 1.269 -0.089 1.819
C 0.619 1.893 2.107
C 0.628 0.626 1.290
C -0.068 -2.239 -1.810
C -0.846 0.166 -1.307
H 1.238 2.976 3.806
C 1.274 2.047 3.256
H 1.046 0.927 -2.152
C 0.551 0.701 -1.213
H -0.035 -2.977 -2.610
H -1.948 -1.379 -2.353
H -0.569 -0.735 -3.238
H 0.959 -1.916 -1.614
C -0.911 -1.053 -2.249
C 1.212 0.888 -0.071
H 1.866 1.243 3.674
C -1.417 -0.129 0.050
C -0.761 0.059 1.197
O -0.600 -2.921 -0.685
H -2.424 -0.529 0.075
H -1.248 -0.175 2.137

Structure: C=C[C@@H]1C=C[C@@H](CCO)C=C1

18
C8H9F
C 0.433 -1.854 1.301
C 1.493 -1.139 0.536
C -0.654 2.245 -1.963
H -0.462 3.140 -1.386
C -1.068 0.041 0.736
H -2.042 0.512 0.782
F 0.243 -3.122 0.722
H -0.994 2.372 -2.981
H 0.769 -2.061 2.320
C -0.477 1.034 -1.439
C 1.297 0.043 -0.047
H -1.686 -1.637 1.837
H -0.675 0.147 -2.031
H 2.106 0.514 -0.591
H 0.146 1.759 0.442
H 2.453 -1.634 0.471
C -0.876 -1.142 1.318
C -0.008 0.781 -0.027

Structure: C=C[C@@H]1C=C[C@H](F)C=C1

18
C8H9F
H -2.493 -1.229 2.796
H 0.076 -1.792 0.259
H 1.589 -0.277 1.577
C -1.737 -1.446 2.056
C -1.190 -0.482 1.318
H -1.499 0.549 1.451
C 1.120 1.401 -1.416
C -0.083 0.629 -1.837
C -0.131 -0.716 0.270
H 2.605 1.439 0.200
H 0.900 2.471 -1.390
C 1.134 0.002 0.635
H -1.440 -2.480 1.934
H -1.519 -0.841 -1.438
H -0.494 0.875 -2.808
C -0.638 -0.320 -1.085
C 1.692 0.952 -0.115
F 2.108 1.263 -2.407

Structure: C=C[C@@H]1C=C[C@@H](F)C=C1

24
C10H12O2
H -1.440 0.102 2.600
H -2.078 -0.361 -1.698
H -4.487 1.241 0.727
C 0.738 -1.090 0.185
H -2.939 -0.563 0.672
C -2.420 1.462 0.382
H 4.776 -0.307 -1.606
C 3.999 0.170 -1.021
H 0.162 -1.249 -1.931
H 4.379 0.461 -0.044
C -1.076 -0.186 1.622
C 2.843 -0.773 -0.864
H -1.607 2.153 0.186
O 1.918 -0.262 -0.030
H 3.658 1.073 -1.524
H 0.805 -0.757 2.356
C -0.205 -0.935 -0.963
C -1.440 -0.451 -0.828
H 1.091 -2.121 0.237
C 0.162 -0.660 1.491
C -3.663 1.915 0.530
O 2.737 -1.842 -1.409
C -2.025 0.009 0.475
H -3.888 2.969 0.458

Structure: C=C[C@@H]1C=C[C@H](OC(C)=O)C=C1

29
C14H14O
H -3.375 -1.011 1.587
C -3.071 -3.459 2.343
H 4.944 1.215 -1.900
H -0.048 1.179 2.543
C -1.510 -0.312 2.325
C 1.889 2.267 -2.891
C -1.961 -1.084 0.004
H -2.870 -4.479 2.637
C 3.262 2.077 -2.926
H 0.051 1.925 -1.850
H 1.398 2.807 -3.689
H -4.089 -3.104 2.434
C -0.611 0.553 1.862
C -2.103 -2.667 1.886
H -0.529 1.771 0.132
C 1.741 1.067 -0.810
C 1.119 1.766 -1.841
H -0.850 -0.185 -1.525
H -1.682 -0.387 3.392
C 3.875 1.372 -1.891
H 3.583 0.324 -0.030
H -2.468 -1.752 -0.683
H -1.087 -3.038 1.801
O 1.108 0.536 0.273
C -2.311 -1.236 1.455
C 3.124 0.869 -0.842
H 3.848 2.467 -3.744
C -0.308 0.735 0.411
C -1.066 -0.215 -0.465

Structure: C=C[C@@H]1C=C[C@H](Oc2ccccc2)C=C1

29
C14H14O
C 0.276 -2.146 -0.268
H 1.075 -2.818 -0.556
H 0.813 1.668 -1.527
C 0.463 -0.828 -0.343
C 1.972 4.050 1.284
C -1.979 -1.779 0.711
C -0.588 0.171 0.031
C -1.824 -4.884 -0.936
C 1.154 2.977 1.594
C 2.374 4.277 -0.031
H -2.888 -2.172 1.150
H 2.299 4.713 2.073
H 2.250 3.572 -2.051
C -1.004 -2.788 0.181
H 0.832 2.788 2.608
H 3.013 5.114 -0.272
H 1.417 -0.436 -0.670
C -1.796 -0.462 0.643
H -1.914 -2.981 -1.817
O -0.086 1.096 1.006
H -0.900 0.747 -0.848
C 1.122 2.326 -0.729
H -1.541 -5.484 -0.082
H -0.773 -3.503 0.977
H -2.536 0.221 1.039
H -2.274 -5.393 -1.776
C 0.722 2.110 0.587
C 1.945 3.413 -1.026
C -1.623 -3.568 -0.952

Structure: C=C[C@@H]1C=C[C@@H](Oc2ccccc2)C=C1